# Calculated reaction enthalpies from bond strengths (isolated molecules, 298.15 K, bond dissociation enthalpies in kcal/mol, machine-learned potential, ±0.6 kcal/mol)

Cc1nnc(NC(=O)C2(N)CCC2)s1 + CCl -> C + Cc1nnc(NC(=O)C2(N)CC(Cl)C2)s1
Broken: H-C in Cc1nnc(NC(=O)C2(N)CCC2)s1 100.8, C-Cl in CCl 83.6
Formed: H-C in C 104.7, C-Cl in Cc1nnc(NC(=O)C2(N)CC(Cl)C2)s1 87.0
ΔH = 184.4 - 191.7 = -7.3 kcal/mol